# Calculated enthalpies of isomers (isolated molecules, 298.15 K, ±1.1 kJ/mol)

## C10H16F3N

| isomer | ΔH relative to the lowest isomer listed (kJ/mol) |
| --- | --- |
| CC[C@@H]1CC[C@@H]2[C@@H](C1)N[C@@H]2C(F)(F)F | 37 |
| CC[C@@H]1CC[C@@H]2[C@H](C1)N[C@@H]2C(F)(F)F | 22 |
| CC[C@@H]1CC[C@@H]2[C@H](C(F)(F)F)N[C@@H]2C1 | 14 |
| CC[C@@H]1CC[C@@H]2[C@H](C1)N[C@H]2C(F)(F)F | 0 |

## C12H21N5O3

| isomer | ΔH relative to the lowest isomer listed (kJ/mol) |
| --- | --- |
| CC[C@@](C)(C[N+](=O)[O-])[C@@]1(N)C[C@@](C)(N)Cc2nonc21 | 13 |
| CC[C@@](C)(C[N+](=O)[O-])[C@]1(N)C[C@](C)(N)Cc2nonc21 | 8 |
| CC[C@@](C)(C[N+](=O)[O-])[C@@]1(N)C[C@](C)(N)Cc2nonc21 | 2 |
| CC[C@@](C)(C[N+](=O)[O-])[C@]1(N)C[C@@](C)(N)Cc2nonc21 | 0 |

## C14H17F

| isomer | ΔH relative to the lowest isomer listed (kJ/mol) |
| --- | --- |
| C=C[C@@H](F)C[C@H](C=C)c1ccc(C)cc1 | 2 |
| C=C[C@@H](F)C[C@@H](C=C)c1ccc(C)cc1 | 0 |

## C18H26N2OS2

| isomer | ΔH relative to the lowest isomer listed (kJ/mol) |
| --- | --- |
| CCc1ccccc1/C=N\[C@@]12CCSCC[C@@H]1S[C@@H](CCO)N2 | 57 |
| CCc1ccccc1/C=N/[C@@]12CCSCC[C@@H]1S[C@H](CCO)N2 | 14 |
| CCc1ccccc1/C=N/[C@@]12CCSCC[C@H]1S[C@H](CCO)N2 | 0 |

## C15H20O

| isomer | ΔH relative to the lowest isomer listed (kJ/mol) |
| --- | --- |
| COc1ccc([C@@H]2CC[C@@H]2C2CCC2)cc1 | 4 |
| COc1ccc([C@@H]2CC[C@H]2C2CCC2)cc1 | 0 |

## C6H11NO2

| isomer | ΔH relative to the lowest isomer listed (kJ/mol) |
| --- | --- |
| CC/C=N\C(=O)CCO | 6 |
| CC/C=N/C(=O)CCO | 0 |